# Enthalpies of isomers (calculated, gas phase, 298.15 K)

## C12H12N2O2 (±0.03 eV)

isomer	ΔH relative to the lowest isomer listed (eV)
Nc1ccc2c(CCO)c(C=O)ccc2n1	0.000
CNc1cccc(NC(=O)c2ccco2)c1	0.606
COC(=O)c1cccc2c(NN)cccc12	0.858
OCCc1cccc(/C=N/c2ncco2)c1	1.167
COc1ccccc1OCc1cnccn1	1.692
O/N=C\c1[nH]ccc1COc1ccccc1	2.313
CCc1ccc2ccc(N)cc2c1[N+](=O)[O-]	2.465
CN(C)c1c([N+](=O)[O-])ccc2ccccc12	3.308

## C7H11F2NO (±0.009 eV)

isomer	ΔH relative to the lowest isomer listed (eV)
CN(C)CC(=O)/C=C/C(F)F	0.000
CN(C)CC(=O)/C=C\C(F)F	0.069